## Calculated geometry and vibrations (isolated molecules, Å, at the energy minimum)

### C#Cc1cc2ccc(Br)cc2c(NS(=O)(=O)c2ccn(CC)n2)n1, C16H13BrN4O2S

Vibrational wavenumbers, cm⁻¹: 15, 26, 45, 48, 58, 65, 80, 107, 127, 141, 144, 172, 196, 218, 234, 247, 266, 282, 308, 334, 354, 385, 395, 413, 431, 452, 460, 470, 506, 521, 546, 575, 602, 630, 636, 651, 665, 666, 683, 694, 707, 716, 743, 775, 789, 801, 807, 820, 872, 896, 899, 905, 914, 973, 983, 993, 1000, 1032, 1068, 1085, 1106, 1116, 1128, 1151, 1181, 1187, 1220, 1240, 1277, 1303, 1328, 1356, 1360, 1377, 1395, 1400, 1406, 1420, 1424, 1431, 1448, 1480, 1486, 1494, 1498, 1515, 1520, 1538, 1602, 1619, 1662, 2169, 3048, 3076, 3121, 3133, 3145, 3188, 3200, 3212, 3246, 3265, 3291, 3461, 3517
Zero-point energy: 708.0 kJ/mol
Entropy at 298.15 K (vibrations below 60 cm^-1 counted as 60): 645.5 J/(mol K)
Rotational constants (GHz): 0.274, 0.130, 0.106

37
C#Cc1cc2ccc(Br)cc2c(NS(=O)(=O)c2ccn(CC)n2)n1
O -0.6205 3.1504 0.7241
H 4.0616 -0.2574 -1.4800
C 0.1423 -1.3409 -1.7055
H -4.2024 0.7378 1.3072
C 1.9545 0.2182 -1.4596
N -1.4711 -0.7094 2.3016
S -1.7596 2.4471 0.2514
H -1.1308 -4.7745 -2.2423
H 0.7895 -1.7871 1.2499
H -3.3943 -1.5059 2.7081
C -0.7656 -3.7907 -2.0812
H 0.0834 -1.1925 3.5663
C 1.4929 -1.1057 -1.6231
H 2.1937 -1.9241 -1.7063
C 2.7727 2.8713 -1.2818
H -1.2285 -2.3699 3.4787
C -0.3692 0.8722 -1.3908
C -1.9926 1.0231 1.2315
C 0.1703 -2.4715 1.8258
C 1.4298 2.6063 -1.2983
C -2.8239 -0.7202 2.2454
N -0.7883 -0.3531 -1.5709
H 0.8130 -3.2159 2.2931
C -3.2107 0.4015 1.5452
O -3.0302 3.0689 0.0944
N -1.3948 1.8495 -1.2643
Br 3.3711 4.6560 -1.1936
C -0.5950 -1.7090 2.8902
H -2.2545 1.4776 -1.6560
N -0.9380 0.3451 1.6832
C 3.3326 0.5394 -1.4225
H -0.5110 -2.9762 1.1423
C -0.3614 -2.6665 -1.9113
H 4.7877 2.0987 -1.3054
C 1.0024 1.2607 -1.3676
C 3.7386 1.8438 -1.3296
H 0.7060 3.4026 -1.2484

### C#Cc1cc2ccc3cccnc3c2cc1/C=C\c1ccon1, C20H12N2O

Vibrational wavenumbers, cm⁻¹: 20, 27, 49, 54, 96, 113, 121, 145, 184, 218, 226, 260, 290, 300, 356, 405, 415, 429, 451, 465, 502, 529, 545, 551, 561, 577, 605, 622, 628, 648, 661, 672, 708, 719, 741, 752, 784, 786, 791, 803, 824, 842, 859, 888, 909, 912, 913, 950, 960, 967, 981, 992, 996, 999, 1000, 1064, 1081, 1114, 1142, 1154, 1158, 1187, 1216, 1233, 1238, 1259, 1276, 1306, 1324, 1332, 1366, 1407, 1422, 1443, 1453, 1468, 1478, 1498, 1527, 1536, 1591, 1605, 1637, 1651, 1667, 1696, 2162, 3160, 3169, 3175, 3180, 3187, 3188, 3193, 3210, 3211, 3272, 3298, 3460
Zero-point energy: 689.0 kJ/mol
Entropy at 298.15 K (vibrations below 60 cm^-1 counted as 60): 562.9 J/(mol K)
Rotational constants (GHz): 0.337, 0.217, 0.143

35
C#Cc1cc2ccc3cccnc3c2cc1/C=C\c1ccon1
O -3.1239 1.4935 -3.5470
C 0.6318 0.0160 0.8165
H -3.0132 -2.5931 0.2742
H -1.3743 0.6027 0.3588
C 0.6445 3.6013 1.1947
C -1.8000 1.3094 -3.4237
H 1.7598 -3.1978 0.7781
C -1.5319 0.3438 -2.5195
C 2.8910 -0.8163 1.3317
C -2.5293 -1.7728 -0.2426
H -1.3597 -6.0537 -0.3984
H 4.3522 0.6244 1.8768
H -4.2974 -1.3915 -1.2748
H 2.2444 4.9358 1.7569
H -1.1795 1.9351 -4.0399
C 1.5338 -1.0612 0.9405
C -0.6643 -3.9363 0.0284
C 2.4405 1.5622 1.4645
H -0.0857 4.3927 1.0812
H 3.5621 -1.6601 1.4211
C -0.6952 -0.2343 0.4306
C 1.0968 1.3600 1.0858
C 2.8609 2.8806 1.7114
C -1.1354 -1.5128 0.1475
N -3.7712 0.6090 -2.6980
H 3.8860 3.0678 2.0034
C 3.3268 0.4427 1.5830
C -0.2301 -2.5997 0.2939
H -0.5716 -0.0240 -2.2138
C -3.2582 -1.1141 -1.1559
N 0.2155 2.3763 0.9536
C -2.8268 -0.0683 -2.0786
C 1.0775 -2.3643 0.6797
C 1.9603 3.9096 1.5767
C -1.0362 -5.0628 -0.1968

### C#Cc1cc2ccccc2cc1OC(F)(F)F, C13H7F3O

Vibrational wavenumbers, cm⁻¹: 35, 58, 63, 84, 119, 153, 211, 247, 303, 317, 360, 379, 404, 460, 466, 484, 512, 552, 589, 592, 623, 631, 641, 666, 667, 684, 736, 760, 772, 782, 838, 863, 903, 914, 916, 941, 977, 1000, 1039, 1117, 1162, 1174, 1192, 1208, 1252, 1262, 1269, 1289, 1306, 1357, 1392, 1416, 1481, 1501, 1542, 1615, 1647, 1680, 2171, 3180, 3184, 3195, 3197, 3208, 3209, 3462
Zero-point energy: 433.1 kJ/mol
Entropy at 298.15 K (vibrations below 60 cm^-1 counted as 60): 488.2 J/(mol K)
Rotational constants (GHz): 0.931, 0.309, 0.246

24
C#Cc1cc2ccccc2cc1OC(F)(F)F
C 1.8685 2.9638 2.2665
H -0.1965 -2.1534 0.9321
C 0.5497 1.1734 0.8565
C -2.2040 -0.0254 -2.9569
H -1.4928 1.9506 -2.5717
H -2.7791 -2.1043 -3.0918
C -2.2347 -1.3678 -2.5182
H 2.4027 3.6842 2.8346
H -1.6001 -2.7653 -1.0333
C -1.5794 -1.7383 -1.3724
O 1.1364 -0.5143 2.4702
C -0.8314 0.5668 -1.0534
C 0.5090 -0.1845 1.2696
C 2.3537 -1.0866 2.3689
C -1.5189 0.9210 -2.2408
F 3.1894 -0.3813 1.6118
C 1.2639 2.1422 1.6227
H -0.1007 2.5542 -0.6231
C -0.1774 -1.1344 0.5731
H -2.7244 0.2527 -3.8622
F 2.2942 -2.3136 1.8434
F 2.8542 -1.1821 3.5849
C -0.1203 1.5240 -0.2953
C -0.8621 -0.7816 -0.6150